Relaxed molecules, calculated positions (Å). Atoms in the order of the SMILES, hydrogens last

atom x y z
O1 -0.682 -1.863 -3.232
C2 -0.139 -2.645 -2.492
C3 0.588 -2.230 -1.255
O4 1.142 -3.255 -0.615
C5 0.652 -0.939 -0.855
C6 1.381 -0.587 0.349
O7 1.952 -1.441 1.032
C8 1.421 0.871 0.758
C9 0.047 1.399 1.028
C10 -0.706 2.233 0.247
C11 -1.998 2.483 0.786
C12 -2.201 1.829 1.966
S13 -0.831 0.913 2.427
H14 -0.136 -3.731 -2.676
H15 1.591 -2.866 0.175
H16 0.149 -0.190 -1.446
H17 1.858 1.449 -0.059
H18 2.069 0.953 1.629
H19 -0.344 2.652 -0.681
H20 -2.736 3.117 0.321
H21 -3.076 1.845 2.592

Bonds of each atom but hydrogen, with their lengths:
O1: C2 1.206
C2: O1 1.206, C3 1.494, H14 1.101
C3: C2 1.494, O4 1.329, C5 1.353
O4: C3 1.329, H15 0.988
C5: C3 1.353, C6 1.451, H16 1.079
C6: C5 1.451, O7 1.234, C8 1.515
O7: C6 1.234
C8: C6 1.515, C9 1.497, H17 1.092, H18 1.089
C9: C8 1.497, C10 1.368, S13 1.722
C10: C9 1.368, C11 1.422, H19 1.081
C11: C10 1.422, C12 1.364, H20 1.078
C12: C11 1.364, S13 1.711, H21 1.076
S13: C9 1.722, C12 1.711

Double bonds: O1=C2, C3=C5, C6=O7
Aromatic bonds: C9:C10, C9:S13, C10:C11, C11:C12, C12:S13

C3=C5 Z: O4 and C6 on the same side

SMILES: O=C/C(O)=C/C(=O)Cc1cccs1


atom x y z
C1 0.710 -2.677 1.836
C2 0.902 -1.327 1.214
O3 1.978 -0.778 1.142
C4 -0.332 -0.658 0.621
C5 -1.403 -0.307 1.652
O6 -1.730 -0.930 2.621
O7 -1.976 0.861 1.308
C8 -1.422 1.362 0.076
C9 -0.071 0.669 -0.073
C10 0.420 0.518 -1.497
C11 0.649 1.837 -2.180
O12 0.393 2.919 -1.716
O13 1.178 1.676 -3.406
H14 1.653 -3.035 2.235
H15 0.336 -3.372 1.083
H16 -0.049 -2.611 2.616
H17 -0.806 -1.375 -0.061
H18 -2.104 1.101 -0.736
H19 -1.351 2.439 0.158
H20 0.676 1.212 0.507
H21 1.357 -0.040 -1.519
H22 -0.295 -0.046 -2.104
H23 1.285 2.560 -3.778

Bonds of each atom but hydrogen, with their lengths:
C1: C2 1.499, H14 1.085, H15 1.091, H16 1.090
C2: C1 1.499, O3 1.210, C4 1.524
O3: C2 1.210
C4: C2 1.524, C5 1.527, C9 1.520, H17 1.097
C5: C4 1.527, O6 1.198, O7 1.346
O6: C5 1.198
O7: C5 1.346, C8 1.441
C8: O7 1.441, C9 1.526, H18 1.092, H19 1.082
C9: C4 1.520, C8 1.526, C10 1.514, H20 1.091
C10: C9 1.514, C11 1.503, H21 1.091, H22 1.094
C11: C10 1.503, O12 1.205, O13 1.345
O12: C11 1.205
O13: C11 1.345, H23 0.965

Double bonds: C2=O3, C5=O6, C11=O12

SMILES: CC(=O)[C@H]1C(=O)OC[C@@H]1CC(=O)O